Enthalpies of isomers, computed (gas phase, 298.15 K, from a machine-learned potential, ±0.011 eV):

C11H14O4S:

isomer                                 enthalpy above the lowest of these (eV)
COc1ccc(CC(=O)[C@@H](O)[S@@](C)=O)cc1  0.004
COc1ccc(CC(=O)[C@@H](O)[S@](C)=O)cc1   0.000

C16H20O:

isomer                                  enthalpy above the lowest of these (eV)
CC(C)(C)[C@H]1C=C[C@@H](Oc2ccccc2)C=C1  0.031
CC(C)(C)[C@H]1C=C[C@H](Oc2ccccc2)C=C1   0.000

C9H15NO2S:

isomer                                     enthalpy above the lowest of these (eV)
O=[N+]([O-])[C@@H]1CCC[C@@H]2SCCC[C@@H]21  0.113
O=[N+]([O-])[C@@H]1CCC[C@H]2SCCC[C@H]12    0.076
O=[N+]([O-])[C@@H]1CCC[C@H]2SCCC[C@@H]12   0.035
O=[N+]([O-])[C@@H]1CCC[C@@H]2SCCC[C@H]21   0.000

C8H16ClN2O3P:

isomer                                    enthalpy above the lowest of these (eV)
CP(C)[C@@H]1CN[C@H](C(=O)O)N[C@H]1OCCl    0.228
CP(C)[C@@H]1CN[C@H](C(=O)O)N[C@@H]1OCCl   0.224
CP(C)[C@@H]1CN[C@@H](C(=O)O)N[C@@H]1OCCl  0.091
CP(C)[C@@H]1CN[C@@H](C(=O)O)N[C@H]1OCCl   0.000